Effects of one substituent (computed, isolated molecules, 298.15 K, ±0.5 kcal/mol):

Bond dissociation enthalpy

| substituent | molecule | product | bond dissociation enthalpy (kcal/mol) |
| --- | --- | --- | --- |
| chloro | N=C(CC(N)=O)OCCl | N=[C]CC(N)=O + [O]CCl | 93.5 |
| trifluoromethoxy | N=C(CC(N)=O)OCOC(F)(F)F | N=[C]CC(N)=O + [O]COC(F)(F)F | 94.2 |
| H | COC(=N)CC(N)=O | C[O] + N=[C]CC(N)=O | 97.1 |
| 4-fluorophenyl | N=C(CC(N)=O)OCc1ccc(F)cc1 | N=[C]CC(N)=O + [O]Cc1ccc(F)cc1 | 97.2 |
| propynyl | CC#CCOC(=N)CC(N)=O | CC#CC[O] + N=[C]CC(N)=O | 97.6 |
| chloromethyl | N=C(CC(N)=O)OCCCl | N=[C]CC(N)=O + [O]CCCl | 98.4 |
| acetamido | CC(=O)NCOC(=N)CC(N)=O | CC(=O)NC[O] + N=[C]CC(N)=O | 100.8 |

Deprotonation enthalpy

| substituent | molecule | product | deprotonation enthalpy (kcal/mol) |
| --- | --- | --- | --- |
| carboxy | O=C(O)c1cc(Br)[nH]n1 | O=C(O)c1cc(Br)[n-]n1 | 323.5 |
| cyano | N#Cc1cc(Br)[nH]n1 | N#Cc1cc(Br)[n-]n1 | 324.7 |
| formyl | O=Cc1cc(Br)[nH]n1 | O=Cc1cc(Br)[n-]n1 | 329.0 |
| trifluoromethyl | FC(F)(F)c1cc(Br)[nH]n1 | FC(F)(F)c1cc(Br)[n-]n1 | 329.4 |
| 4-pyridyl | Brc1cc(-c2ccncc2)n[nH]1 | Brc1cc(-c2ccncc2)n[n-]1 | 331.3 |
| phenoxy | Brc1cc(Oc2ccccc2)n[nH]1 | Brc1cc(Oc2ccccc2)n[n-]1 | 334.7 |
| ethynyl | C#Cc1cc(Br)[nH]n1 | C#Cc1cc(Br)[n-]n1 | 334.8 |
| acetamido | CC(=O)Nc1cc(Br)[nH]n1 | CC(=O)Nc1cc(Br)[n-]n1 | 336.0 |
| fluoro | Fc1cc(Br)[nH]n1 | Fc1cc(Br)[n-]n1 | 336.3 |
| mercapto | Sc1cc(Br)[nH]n1 | Sc1cc(Br)[n-]n1 | 336.6 |
| methylthio | CSc1cc(Br)[nH]n1 | CSc1cc(Br)[n-]n1 | 338.3 |
| vinyl | C=Cc1cc(Br)[nH]n1 | C=Cc1cc(Br)[n-]n1 | 338.7 |
| propargyl | C#CCc1cc(Br)[nH]n1 | C#CCc1cc(Br)[n-]n1 | 339.9 |
| aminomethyl | NCc1cc(Br)[nH]n1 | NCc1cc(Br)[n-]n1 | 339.9 |
| hydroxy | Oc1cc(Br)[nH]n1 | Oc1cc(Br)[n-]n1 | 340.8 |
| H | Brc1ccn[nH]1 | Brc1ccn[n-]1 | 342.6 |
| amino | Nc1cc(Br)[nH]n1 | Nc1cc(Br)[n-]n1 | 344.1 |

Proton affinity

| substituent | molecule | product | proton affinity (kcal/mol) |
| --- | --- | --- | --- |
| H | CSCc1ccc(Cl)cc1 | C[SH+]Cc1ccc(Cl)cc1 | 201.6 |
| phenoxy | Clc1ccc(CSCOc2ccccc2)cc1 | Clc1ccc(C[SH+]COc2ccccc2)cc1 | 202.4 |
| acetamido | CC(=O)NCSCc1ccc(Cl)cc1 | CC(=O)NC[SH+]Cc1ccc(Cl)cc1 | 204.6 |
| isopropyl | CC(C)CSCc1ccc(Cl)cc1 | CC(C)C[SH+]Cc1ccc(Cl)cc1 | 205.1 |
| dimethylphosphino | CP(C)CSCc1ccc(Cl)cc1 | CP(C)C[SH+]Cc1ccc(Cl)cc1 | 205.5 |
| cyclopropyl | Clc1ccc(CSCC2CC2)cc1 | Clc1ccc(C[SH+]CC2CC2)cc1 | 206.3 |